Computed conformers (gas phase, atoms numbered as in the SMILES, hydrogens last, machine-learned potential, ±0.004 eV)

CC(=O)CC(=N)CCl

| conformer | shape | relative energy (eV) |
| --- | --- | --- |
| 1 | C1-C2-C4-C5 -94°; C2-C4-C5-N6 93°; C4-C5-C7-Cl8 173° | 0.000 |
| 2 | C1-C2-C4-C5 -159°; C2-C4-C5-N6 107°; C4-C5-C7-Cl8 -179° | 0.026 |
| 3 | C1-C2-C4-C5 -144°; C2-C4-C5-N6 104°; C4-C5-C7-Cl8 -179° | 0.030 |
| 4 | C1-C2-C4-C5 163°; C2-C4-C5-N6 127°; C4-C5-C7-Cl8 -45° | 0.067 |
| 5 | C1-C2-C4-C5 104°; C2-C4-C5-N6 46°; C4-C5-C7-Cl8 62°; hydrogen bond N6-H···O3 2.28 Å | 0.069 |

CC(=O)CC(=N)C[Si](C)(C)C

| conformer | shape | relative energy (eV) |
| --- | --- | --- |
| 1 | C1-C2-C4-C5 -88°; C2-C4-C5-N6 99°; C4-C5-C7-Si8 -93°; C5-C7-Si8-C9 -66° | 0.000 |
| 2 | C1-C2-C4-C5 -89°; C2-C4-C5-N6 55°; C4-C5-C7-Si8 78°; C5-C7-Si8-C9 -78° | 0.029 |
| 3 | C1-C2-C4-C5 -90°; C2-C4-C5-N6 114°; C4-C5-C7-Si8 115°; C5-C7-Si8-C9 -177° | 0.039 |
| 4 | C1-C2-C4-C5 -167°; C2-C4-C5-N6 110°; C4-C5-C7-Si8 -92°; C5-C7-Si8-C9 56° | 0.057 |
| 5 | C1-C2-C4-C5 81°; C2-C4-C5-N6 -110°; C4-C5-C7-Si8 95°; C5-C7-Si8-C9 -171° | 0.058 |

CC(=O)CC(=N)Cc1ccc(C#N)cc1

| conformer | shape | relative energy (eV) |
| --- | --- | --- |
| 1 | C1-C2-C4-C5 95°; C2-C4-C5-N6 -106°; C4-C5-C7-C8 61°; C5-C7-C8-C9 -102° | 0.000 |
| 2 | C1-C2-C4-C5 -169°; C2-C4-C5-N6 119°; C4-C5-C7-C8 -43°; C5-C7-C8-C9 -71° | 0.009 |
| 3 | C1-C2-C4-C5 -94°; C2-C4-C5-N6 111°; C4-C5-C7-C8 -66°; C5-C7-C8-C9 104° | 0.020 |
| 4 | C1-C2-C4-C5 77°; C2-C4-C5-N6 -128°; C4-C5-C7-C8 -91°; C5-C7-C8-C9 118° | 0.025 |
| 5 | C1-C2-C4-C5 175°; C2-C4-C5-N6 124°; C4-C5-C7-C8 -46°; C5-C7-C8-C9 107° | 0.035 |

CC(=O)CC(=N)Cc1ccco1

| conformer | shape | relative energy (eV) |
| --- | --- | --- |
| 1 | C1-C2-C4-C5 -165°; C2-C4-C5-N6 -125°; C4-C5-C7-C8 35°; C5-C7-C8-C9 -108° | 0.000 |
| 2 | C1-C2-C4-C5 161°; C2-C4-C5-N6 126°; C4-C5-C7-C8 -35°; C5-C7-C8-C9 109° | 0.032 |
| 3 | C1-C2-C4-C5 94°; C2-C4-C5-N6 53°; C4-C5-C7-C8 63°; C5-C7-C8-C9 90° | 0.039 |
| 4 | C1-C2-C4-C5 95°; C2-C4-C5-N6 52°; C4-C5-C7-C8 61°; C5-C7-C8-C9 -111° | 0.049 |
| 5 | C1-C2-C4-C5 -162°; C2-C4-C5-N6 -121°; C4-C5-C7-C8 47°; C5-C7-C8-C9 95° | 0.058 |

CC(=O)CC(=N)OC(C)=O

| conformer | shape | relative energy (eV) |
| --- | --- | --- |
| 1 | C1-C2-C4-C5 -165°; C2-C4-C5-N6 -131°; C4-C5-O7-C8 23°; C5-O7-C8-C9 -163° | 0.000 |
| 2 | C1-C2-C4-C5 -177°; C2-C4-C5-N6 108°; C4-C5-O7-C8 167°; C5-O7-C8-C9 -171°; hydrogen bond N6-H···O10 2.02 Å | 0.019 |
| 3 | C1-C2-C4-C5 77°; C2-C4-C5-N6 -102°; C4-C5-O7-C8 -173°; C5-O7-C8-C9 178°; hydrogen bond N6-H···O10 2.01 Å | 0.027 |
| 4 | C1-C2-C4-C5 -37°; C2-C4-C5-N6 84°; C4-C5-O7-C8 60°; C5-O7-C8-C9 -173° | 0.050 |
| 5 | C1-C2-C4-C5 -166°; C2-C4-C5-N6 -7°; C4-C5-O7-C8 -78°; C5-O7-C8-C9 -177°; hydrogen bond N6-H···O3 2.03 Å | 0.070 |

CC(=O)CCC(=N)C(C)C

| conformer | shape | relative energy (eV) |
| --- | --- | --- |
| 1 | C1-C2-C4-C5 155°; C2-C4-C5-C6 -66°; C4-C5-C6-N7 -13°; C5-C6-C8-C9 -82° | 0.000 |
| 2 | C1-C2-C4-C5 -153°; C2-C4-C5-C6 64°; C4-C5-C6-N7 13°; C5-C6-C8-C9 77° | 0.015 |
| 3 | C1-C2-C4-C5 -179°; C2-C4-C5-C6 -180°; C4-C5-C6-N7 9°; C5-C6-C8-C9 75° | 0.085 |
| 4 | C1-C2-C4-C5 -180°; C2-C4-C5-C6 180°; C4-C5-C6-N7 1°; C5-C6-C8-C9 117° | 0.096 |